**Computed conformers of CC(=O)[C@]1(C(=O)O[C@H](C)N)[C@@H](C)O[C@H]1/C(=N\O)P(C)C (gas phase, atoms numbered as in the SMILES, hydrogens last, ±0.1 kcal/mol)**

conformer	shape	energy above the lowest (kcal/mol)
1	C1-C2-C4-C5 -46°; C2-C4-C5-O6 121°; C4-C5-O7-C8 -178°; C5-O7-C8-C9 -83°; O7-C8-N10-H28 -61°	0.00
2	C1-C2-C4-C5 -78°; C2-C4-C5-O6 175°; C4-C5-O7-C8 -178°; C5-O7-C8-C9 -166°; O7-C8-N10-H28 61°	0.04
3	C1-C2-C4-C5 -64°; C2-C4-C5-O6 153°; C4-C5-O7-C8 -177°; C5-O7-C8-C9 -82°; O7-C8-N10-H28 -61°	0.39
4	C1-C2-C4-C5 -73°; C2-C4-C5-O6 169°; C4-C5-O7-C8 -178°; C5-O7-C8-C9 -80°; O7-C8-N10-H28 -59°	0.51
5	C1-C2-C4-C5 -73°; C2-C4-C5-O6 19°; C4-C5-O7-C8 -172°; C5-O7-C8-C9 -168°; O7-C8-N10-H28 -66°; hydrogen bond O17-H···O13 1.77 Å	3.38